## Calculated electron affinities of radicals (isolated molecules, 298.15 K, from a machine-learned potential, ±0.6 kcal/mol)

| radical | anion | electron affinity (kcal/mol) |
| --- | --- | --- |
| O=C(OCCc1ccccc1)[C](O)F | O=C(OCCc1ccccc1)[C-](O)F | 32.6 |
| [O]C(F)C(=O)OCCc1ccccc1 | O=C(OCCc1ccccc1)C([O-])F | 78.1 |